Enthalpies of isomers of C5H9NO, computed (gas phase, 298.15 K, ±0.17 kcal/mol)

isomer: enthalpy above the lowest of these (kcal/mol)
C[C@@H]1N[C@H]1[C@H]1CO1: 0.0
C[C@@H]1N[C@H]1[C@@H]1CO1: 0.7
C[C@@H]1N[C@@H]1[C@@H]1CO1: 1.7
C[C@@H]1N[C@@H]1[C@H]1CO1: 1.8